Calculated enthalpies of isomers of C6H11NO (isolated molecules, 298.15 K, ±0.4 kcal/mol):

isomer: ΔH relative to the lowest isomer listed (kcal/mol)
- CC(C)(C)CN=C=O: 0.0
- C=C(C)CN(C)C=O: 16.1
- C=CCCN(C)C=O: 19.7
- O=CCNCC1CC1: 41.8